Conformers of CC(=O)Nc1ccccc1C(=O)O, calculated (isolated molecules, atoms numbered as in the SMILES, hydrogens last, from a machine-learned potential, ±0.4 kJ/mol):

conformer,shape,energy above the lowest (kJ/mol)
1,C1-C2-N4-C5 -178°; C2-N4-C5-C6 -1°; C9-C10-C11-O12 -179°; C10-C11-O13-H22 180°; hydrogen bond N4-H···O12 1.83 Å,0.0
2,C1-C2-N4-C5 -178°; C2-N4-C5-C6 -2°; C9-C10-C11-O12 1°; C10-C11-O13-H22 -180°,16.8
3,C1-C2-N4-C5 -178°; C2-N4-C5-C6 -12°; C9-C10-C11-O12 -157°; C10-C11-O13-H22 8°; hydrogen bond N4-H···O12 1.85 Å,23.9
4,C1-C2-N4-C5 -3°; C2-N4-C5-C6 -35°; C9-C10-C11-O12 -167°; C10-C11-O13-H22 -178°; hydrogen bond N4-H···O12 1.92 Å,24.6